Vibrations (computed, isolated molecules, harmonic):

**CCO[C@H]1C[C@H]2[C@@H](N1)[N@]2[C@@](C)(F)CS, C9H17FN2OS**

Harmonic vibrations (cm^-1): 36, 53, 67, 77, 96, 137, 174, 184, 212, 229, 241, 250, 261, 316, 341, 366, 378, 424, 460, 518, 528, 570, 647, 689, 744, 779, 808, 825, 836, 847, 875, 888, 916, 930, 947, 998, 1013, 1028, 1065, 1089, 1097, 1115, 1120, 1160, 1165, 1173, 1189, 1196, 1218, 1240, 1273, 1297, 1309, 1314, 1316, 1333, 1375, 1385, 1411, 1420, 1434, 1445, 1464, 1472, 1483, 1492, 1494, 1497, 1509, 1534, 2707, 2974, 2986, 3020, 3052, 3059, 3063, 3072, 3122, 3131, 3131, 3139, 3141, 3160, 3196, 3216, 3563
Zero-point energy: 163.7 kcal/mol
Entropy at 298.15 K (vibrations below 60 cm^-1 counted as 60): 518.0 J/(mol K)
Rotational constants (GHz): 1.155, 0.287, 0.260

**C=C[C@H](O/C=C/c1ccc(Cl)cc1)[N+](=O)[O-], C11H10ClNO3**

Harmonic vibrations (cm^-1): 28, 34, 54, 57, 76, 91, 121, 172, 216, 230, 257, 284, 322, 375, 398, 413, 416, 447, 500, 522, 580, 624, 643, 714, 724, 734, 797, 820, 839, 858, 890, 897, 958, 964, 968, 972, 981, 1010, 1034, 1081, 1122, 1124, 1196, 1200, 1204, 1259, 1299, 1305, 1309, 1326, 1353, 1356, 1367, 1388, 1435, 1472, 1532, 1612, 1631, 1645, 1695, 1702, 3103, 3156, 3178, 3183, 3186, 3194, 3213, 3214, 3223, 3253
Zero-point energy: 120.8 kcal/mol
Entropy at 298.15 K (vibrations below 60 cm^-1 counted as 60): 524.7 J/(mol K)
Rotational constants (GHz): 1.495, 0.162, 0.154